Tautomers, computed (gas phase, 298.15 K, machine-learned potential, ±2 kJ/mol)

| tautomer A | tautomer B | ΔH (A to B) (kJ/mol) | ΔG (A to B) (kJ/mol) |
| --- | --- | --- | --- |
| CC(=O)C1=C2CCC=C2C=C1 | CC(=O)C1C=CC2=CC=CC21 | 42 | 44 |
| CC(=O)C1=C2CC=CC2C=C1 | CC(=O)C1C=CC2=CC=CC21 | -3 | -3 |
| C=C(O)C1C=CC2=C1C=CC2 | CC(=O)C1C=CC2=CC=CC21 | -36 | -35 |
| C=C(O)C1C=CC2C=CC=C21 | CC(=O)C1C=CC2=CC=CC21 | -63 | -64 |
| COC(O)=C1C=CC2=CC=CC21 | COC(=O)C1C=CC2=CC=CC21 | -97 | -96 |
| COC(=O)C1=CC=C2CC=CC21 | COC(=O)C1C=CC2=CC=CC21 | 3 | 4 |
| COC(=O)C1C=CC2=C1C=CC2 | COC(=O)C1C=CC2=CC=CC21 | 9 | 10 |
| COC(O)=C1C=CC2=C1C=CC2 | COC(=O)C1C=CC2=CC=CC21 | -54 | -52 |
| N=C(O)C1=CC=C2CC=CC21 | NC(=O)C1C=CC2=CC=CC21 | -48 | -48 |
| N=C(O)C1C=CC2=CC=CC21 | NC(=O)C1C=CC2=CC=CC21 | -50 | -50 |
| NC(=O)C1C=CC2=C1C=CC2 | NC(=O)C1C=CC2=CC=CC21 | 14 | 17 |
| NC(=O)C1=CC=C2CC=CC21 | NC(=O)C1C=CC2=CC=CC21 | -3 | -1 |
| O=C(O)C1C=CC2=C1C=CC2 | O=C(O)C1C=CC2=CC=CC21 | 9 | 10 |
| O=C(O)C1=CC=C2CC=CC21 | O=C(O)C1C=CC2=CC=CC21 | 5 | 5 |
| OC(O)=C1C=CC2=C1C=CC2 | O=C(O)C1C=CC2=CC=CC21 | -46 | -44 |
| OC(O)=C1C=CC2=CC=CC21 | O=C(O)C1C=CC2=CC=CC21 | -88 | -87 |